Conformers, computed (isolated molecules, atoms numbered as in the SMILES, hydrogens last, from a machine-learned potential, ±0.4 kJ/mol)

N#C[C@H]1CC[C@@]2(Cl)CCCC[C@@H]2N(C(O)(O)c2nc[nH]n2)C1:

conformer	shape	energy above the lowest (kJ/mol)
1	C12-N13-C14-O15 -52°; N13-C14-O15-H37 -41°; N13-C14-O16-H38 150°; N13-C14-C17-N18 -141°; C5 on C6 equatorial; Cl7 on C6 axial; N13 on C12 equatorial; hydrogen bond O16-H···N18 2.13 Å	0.0
2	C12-N13-C14-O15 161°; N13-C14-O15-H37 -55°; N13-C14-O16-H38 165°; N13-C14-C17-N18 -142°; C5 on C6 equatorial; Cl7 on C6 axial; N13 on C12 equatorial	0.1
3	C12-N13-C14-O15 -178°; N13-C14-O15-H37 73°; N13-C14-O16-H38 160°; N13-C14-C17-N18 -153°; C5 on C6 equatorial; Cl7 on C6 axial; N13 on C12 equatorial; hydrogen bond O16-H···N18 2.21 Å	3.2
4	C12-N13-C14-O15 -178°; N13-C14-O15-H37 70°; N13-C14-O16-H38 159°; N13-C14-C17-N18 31°; C5 on C6 equatorial; Cl7 on C6 axial; N13 on C12 equatorial; hydrogen bond O16-H···N21 2.22 Å	6.9
5	C12-N13-C14-O15 -85°; N13-C14-O15-H37 -176°; N13-C14-O16-H38 96°; N13-C14-C17-N18 -95°; hydrogen bond O16-H···N18 2.04 Å	16.1

COc1cc(Br)on1:

conformer	shape	energy above the lowest (kJ/mol)
1	C1-O2-C3-C4 -180°	0.0
2	C1-O2-C3-C4 2°	16.5

12
COc1cc(Br)on1 conformer 1, 0.0 kJ/mol
C -0.1318 -1.7561 -1.3876
O 0.7413 -1.0165 -0.5283
C 0.1753 0.0224 0.0785
C 0.8661 0.8898 0.9700
C -0.1035 1.7643 1.3141
Br -0.0825 3.2320 2.4381
O -1.2675 1.4881 0.7182
N -1.0823 0.3501 -0.0891
H 0.4765 -2.5491 -1.8056
H -0.5205 -1.1132 -2.1744
H -0.9623 -2.1677 -0.8181
H 1.8910 0.8559 1.2842

12
COc1cc(Br)on1 conformer 2, 16.5 kJ/mol
C -0.1330 0.8459 1.8636
O 0.2750 -0.4599 1.4770
C 0.2406 -0.6973 0.1637
C -0.1105 0.1876 -0.8973
C 0.0422 -0.6055 -1.9835
Br -0.2061 -0.2679 -3.7844
O 0.4389 -1.8319 -1.6535
N 0.5678 -1.8953 -0.2564
H 0.5252 1.6017 1.4346
H -1.1628 1.0353 1.5609
H -0.0605 0.8723 2.9444
H -0.4168 1.2150 -0.8690

COc1ccc(-c2ccc(CO)cc2)cc1:

conformer	shape	energy above the lowest (kJ/mol)
1	C1-O2-C3-C4 0°; C5-C6-C7-C8 -37°; C9-C10-C11-O12 55°; C10-C11-O12-H26 54°	0.0
2	C1-O2-C3-C4 1°; C5-C6-C7-C8 -142°; C9-C10-C11-O12 -129°; C10-C11-O12-H26 54°	0.2
3	C1-O2-C3-C4 0°; C5-C6-C7-C8 -142°; C9-C10-C11-O12 162°; C10-C11-O12-H26 174°	4.4
4	C1-O2-C3-C4 -179°; C5-C6-C7-C8 87°; C9-C10-C11-O12 -88°; C10-C11-O12-H26 1°	13.8

F[C@H]1C[C@@H]2CCCN[C@@H]21:

conformer	shape	energy above the lowest (kJ/mol)
1	differs in other angles	0.0
2	differs in other angles	5.3
3	differs in other angles	8.2
4	differs in other angles	11.8

c1c2c(cn1C[C@]13CCCC[C@]14CCC[C@H]4CCS3)OCCC2:

conformer	shape	energy above the lowest (kJ/mol)
1	C4-N5-C6-C7 -98°; N5-C6-C7-C8 -170°; C6 on C7 equatorial; S19 on C7 axial; C13 on C12 axial; C16 on C12 equatorial; C6 on C7 axial; C8 on C7 equatorial; C11 on C12 axial; C13 on C12 equatorial; C15 on C16 equatorial	0.0
2	C4-N5-C6-C7 82°; N5-C6-C7-C8 -173°; C6 on C7 equatorial; S19 on C7 axial; C13 on C12 axial; C16 on C12 equatorial; C6 on C7 axial; C8 on C7 equatorial; C11 on C12 axial; C13 on C12 equatorial; C15 on C16 equatorial	0.9
3	C4-N5-C6-C7 -79°; N5-C6-C7-C8 -44°; C6 on C7 equatorial; S19 on C7 axial; C13 on C12 axial; C16 on C12 equatorial; C6 on C7 axial; C8 on C7 equatorial; C11 on C12 axial; C13 on C12 equatorial; C15 on C16 equatorial	1.6
4	C4-N5-C6-C7 107°; N5-C6-C7-C8 72°; C6 on C7 equatorial; S19 on C7 axial; C13 on C12 axial; C16 on C12 equatorial; C6 on C7 axial; C8 on C7 equatorial; C11 on C12 axial; C13 on C12 equatorial; C15 on C16 equatorial	2.4
5	C4-N5-C6-C7 -90°; N5-C6-C7-C8 -57°; C6 on C7 equatorial; S19 on C7 axial; C13 on C12 axial; C16 on C12 equatorial; C6 on C7 axial; C8 on C7 equatorial; C11 on C12 axial; C13 on C12 equatorial; C15 on C16 equatorial	2.9

c1c2c(cn1C[C@]13CCCC[C@@]14CCC[C@H]4CCS3)OCCC2:

conformer	shape	energy above the lowest (kJ/mol)
1	C4-N5-C6-C7 -67°; N5-C6-C7-C8 -42°; C6 on C7 axial; S19 on C7 equatorial; C13 on C12 axial; C16 on C12 equatorial; C6 on C7 axial; C8 on C7 equatorial; C11 on C12 equatorial; C13 on C12 axial; C15 on C16 equatorial	0.0
2	C4-N5-C6-C7 -96°; N5-C6-C7-C8 -61°; C6 on C7 axial; S19 on C7 equatorial; C13 on C12 axial; C16 on C12 equatorial; C6 on C7 axial; C8 on C7 equatorial; C11 on C12 equatorial; C13 on C12 axial; C15 on C16 equatorial	0.7
3	C4-N5-C6-C7 -93°; N5-C6-C7-C8 -164°; C6 on C7 axial; S19 on C7 equatorial; C13 on C12 axial; C16 on C12 equatorial; C6 on C7 axial; C8 on C7 equatorial; C11 on C12 equatorial; C13 on C12 axial; C15 on C16 equatorial	3.5
4	C4-N5-C6-C7 87°; N5-C6-C7-C8 -60°	11.3